Calculated positions (Å), molecules relaxed and distorted. Atoms in the order of the SMILES, hydrogens last

**CC(=O)N[C@@H](C=O)CC1CC1**

Relaxed:
Positions:
C1 0.08 1.26 3.38
C2 -0.50 0.32 2.35
O3 -0.89 -0.80 2.64
N4 -0.56 0.79 1.08
C5 -1.19 0.03 0.04
C6 -1.55 0.97 -1.09
O7 -1.30 2.15 -1.09
C8 -0.33 -1.13 -0.49
C9 0.98 -0.66 -1.07
C10 1.06 -0.26 -2.51
C11 1.70 -1.53 -2.05
H12 -0.69 1.48 4.11
H13 0.45 2.18 2.94
H14 0.89 0.75 3.89
H15 -0.36 1.76 0.88
H16 -2.13 -0.40 0.42
H17 -2.06 0.49 -1.94
H18 -0.89 -1.67 -1.25
H19 -0.17 -1.81 0.35
H20 1.60 -0.10 -0.39
H21 0.16 -0.35 -3.11
H22 1.69 0.57 -2.78
H23 2.78 -1.57 -2.00
H24 1.23 -2.46 -2.33

0.58 eV higher:
Positions:
C1 0.08 1.26 3.38
C2 -0.50 0.32 2.35
O3 -0.89 -0.80 2.64
N4 -0.56 0.79 1.08
C5 -1.19 0.03 0.04
C6 -1.55 0.97 -1.09
O7 -1.30 2.15 -1.09
C8 -0.31 -1.21 -0.39
C9 0.98 -0.66 -1.07
C10 1.06 -0.26 -2.51
C11 1.70 -1.53 -2.05
H12 -0.69 1.48 4.11
H13 0.45 2.18 2.94
H14 0.89 0.75 3.89
H15 -0.36 1.76 0.88
H16 -2.13 -0.40 0.42
H17 -2.06 0.49 -1.94
H18 -0.89 -1.67 -1.25
H19 -0.17 -1.81 0.35
H20 1.60 -0.10 -0.39
H21 0.16 -0.35 -3.11
H22 1.69 0.57 -2.78
H23 2.78 -1.57 -2.00
H24 1.23 -2.46 -2.33

**O=C1OC[C@@H](O)[C@@H]1CO**

Relaxed:
Positions:
O1 -2.35 -1.37 0.43
C2 -1.58 -0.68 -0.16
O3 -1.65 -0.46 -1.50
C4 -0.59 0.42 -1.92
C5 0.47 0.30 -0.83
O6 1.26 1.46 -0.81
C7 -0.39 0.08 0.40
C8 0.30 -0.64 1.53
O9 1.46 0.13 1.83
H10 -0.96 1.44 -1.97
H11 -0.26 0.09 -2.90
H12 1.08 -0.59 -1.00
H13 1.81 1.40 -0.02
H14 -0.75 1.06 0.74
H15 0.57 -1.65 1.22
H16 -0.36 -0.71 2.40
H17 1.93 -0.28 2.56

0.55 eV higher:
Positions:
O1 -2.35 -1.37 0.43
C2 -1.58 -0.68 -0.16
O3 -1.65 -0.46 -1.50
C4 -0.59 0.42 -1.92
C5 0.47 0.30 -0.83
O6 1.26 1.46 -0.81
C7 -0.43 0.20 0.44
C8 0.30 -0.64 1.53
O9 1.46 0.13 1.83
H10 -0.96 1.44 -1.97
H11 -0.26 0.09 -2.90
H12 1.08 -0.59 -1.00
H13 1.81 1.40 -0.02
H14 -0.75 1.06 0.74
H15 0.57 -1.65 1.22
H16 -0.36 -0.71 2.40
H17 1.93 -0.28 2.56

**O=C(/C=C\[C@@H](O)B(O)O)C1CC1**

Relaxed:
Positions:
O1 -0.79 -0.44 0.75
C2 -0.86 0.32 -0.22
C3 0.33 0.99 -0.78
C4 1.59 0.55 -0.62
C5 2.08 -0.66 0.11
O6 3.32 -1.09 -0.46
B7 2.36 -0.33 1.66
O8 1.35 -0.07 2.51
O9 3.64 -0.33 2.10
C10 -2.15 0.57 -0.88
C11 -3.17 -0.55 -0.85
C12 -3.38 0.64 0.02
H13 0.15 1.87 -1.38
H14 2.38 1.12 -1.09
H15 1.33 -1.45 0.06
H16 3.17 -1.41 -1.35
H17 0.50 -0.16 2.06
H18 4.24 -0.57 1.39
H19 -2.14 1.21 -1.75
H20 -2.84 -1.45 -0.37
H21 -3.79 -0.66 -1.72
H22 -4.13 1.36 -0.26
H23 -3.18 0.53 1.07

2.98 eV higher:
Positions:
O1 -0.71 -0.45 0.78
C2 -0.91 0.39 -0.31
C3 0.34 1.04 -0.76
C4 1.62 0.46 -0.63
C5 2.12 -0.79 0.19
O6 3.35 -1.18 -0.46
B7 2.35 -0.34 1.62
O8 1.37 -0.06 2.66
O9 3.67 -0.45 2.03
C10 -2.20 0.58 -0.94
C11 -3.19 -0.49 -0.83
C12 -3.35 0.63 -0.02
H13 0.14 1.83 -1.47
H14 2.37 0.95 -1.07
H15 1.33 -1.47 0.02
H16 3.09 -1.36 -1.38
H17 0.43 -0.18 2.10
H18 4.21 -0.53 1.32
H19 -2.24 1.14 -1.74
H20 -2.82 -1.44 -0.32
H21 -3.77 -0.66 -1.77
H22 -4.21 1.32 -0.35
H23 -3.16 0.39 1.05

**C=C(C)CN=C=S**

Relaxed:
Positions:
C1 -0.49 -1.62 -0.85
C2 0.15 -0.58 -0.30
C3 0.85 0.47 -1.10
C4 0.19 -0.43 1.20
N5 -0.44 0.79 1.64
C6 -1.00 1.78 1.30
S7 -1.75 3.13 0.95
H8 -0.51 -1.76 -1.92
H9 -0.99 -2.36 -0.24
H10 0.82 0.24 -2.16
H11 0.39 1.45 -0.95
H12 1.89 0.55 -0.79
H13 1.22 -0.41 1.55
H14 -0.31 -1.26 1.68

0.15 eV higher:
Positions:
C1 -0.49 -1.62 -0.85
C2 0.15 -0.58 -0.30
C3 0.85 0.47 -1.10
C4 0.19 -0.43 1.20
N5 -0.44 0.79 1.64
C6 -1.00 1.78 1.30
S7 -1.75 3.13 0.95
H8 -0.51 -1.76 -1.92
H9 -0.99 -2.36 -0.24
H10 0.82 0.26 -2.08
H11 0.39 1.45 -0.95
H12 1.89 0.55 -0.79
H13 1.22 -0.41 1.55
H14 -0.31 -1.26 1.68

**C[Si](C)(C)C[C@@H](C(=O)O)C(F)F**

1.35 eV higher:
Positions:
C1 0.14 -1.94 2.23
Si2 0.63 -0.80 0.85
C3 1.67 0.63 1.49
C4 1.51 -1.69 -0.50
C5 -1.00 0.02 0.31
C6 -0.92 1.19 -0.66
C7 -0.32 0.84 -2.02
O8 -0.80 -0.07 -2.82
O9 0.84 1.37 -2.29
C10 -2.39 1.69 -0.98
F11 -2.87 2.14 0.22
F12 -2.15 2.79 -1.78
H13 1.11 -2.46 2.64
H14 -0.33 -1.42 3.04
H15 -0.34 -2.81 1.79
H16 1.98 1.37 0.64
H17 2.53 0.25 2.00
H18 1.10 1.10 2.24
H19 0.86 -2.39 -1.02
H20 1.87 -0.92 -1.28
H21 2.40 -2.17 -0.10
H22 -1.60 0.20 1.20
H23 -1.60 -0.81 -0.20
H24 -0.29 1.95 -0.26
H25 1.11 1.03 -3.14
H26 -3.00 0.99 -1.38

Relaxed:
Positions:
C1 0.21 -1.98 2.22
Si2 0.61 -0.77 0.85
C3 1.67 0.63 1.51
C4 1.51 -1.65 -0.52
C5 -1.02 -0.05 0.24
C6 -0.94 1.15 -0.70
C7 -0.35 0.75 -2.03
O8 -0.87 -0.03 -2.79
O9 0.82 1.36 -2.28
C10 -2.32 1.72 -0.97
F11 -2.87 2.16 0.19
F12 -2.22 2.80 -1.79
H13 1.12 -2.42 2.62
H14 -0.32 -1.49 3.04
H15 -0.42 -2.79 1.85
H16 1.95 1.32 0.71
H17 2.59 0.24 1.95
H18 1.15 1.20 2.28
H19 0.88 -2.40 -0.99
H20 1.85 -0.96 -1.30
H21 2.39 -2.16 -0.13
H22 -1.59 0.25 1.13
H23 -1.60 -0.84 -0.25
H24 -0.34 1.96 -0.27
H25 1.11 1.04 -3.15
H26 -3.00 1.00 -1.42

**CN(C)CC(N)=S**

Relaxed:
Positions:
C1 -0.04 -1.06 -1.68
N2 0.05 -0.07 -0.62
C3 -1.04 0.89 -0.74
C4 0.01 -0.71 0.69
C5 0.54 0.18 1.79
N6 1.44 1.07 1.36
S7 0.08 -0.01 3.36
H8 -0.98 -1.63 -1.64
H9 0.79 -1.75 -1.61
H10 0.00 -0.55 -2.65
H11 -2.02 0.41 -0.68
H12 -0.96 1.42 -1.69
H13 -0.98 1.62 0.07
H14 0.65 -1.60 0.66
H15 -1.00 -1.05 0.97
H16 1.61 1.14 0.37
H17 1.86 1.70 2.02

0.38 eV higher:
Positions:
C1 -0.04 -1.06 -1.68
N2 0.05 -0.07 -0.62
C3 -1.04 0.89 -0.74
C4 0.01 -0.71 0.69
C5 0.54 0.18 1.79
N6 1.40 1.00 1.30
S7 0.08 -0.01 3.36
H8 -0.98 -1.63 -1.64
H9 0.79 -1.75 -1.61
H10 0.00 -0.55 -2.65
H11 -2.02 0.41 -0.68
H12 -0.96 1.42 -1.69
H13 -0.98 1.62 0.07
H14 0.65 -1.60 0.66
H15 -1.00 -1.05 0.97
H16 1.61 1.14 0.37
H17 1.86 1.70 2.02